# Geometry of O=S(=O)(Nc1ccncn1)c1nncs1, C6H5N5O2S2, calculated (gas phase, Å, at the energy minimum)

20
O=S(=O)(Nc1ccncn1)c1nncs1 C6H5N5O2S2
O 2.2163 1.1112 -2.3358
S 1.2044 1.1871 -1.3467
O 0.5277 2.4000 -1.0429
N 0.1191 0.0371 -1.7293
C -0.9832 -0.3316 -0.9455
C -1.6120 0.5152 -0.0372
C -2.6872 -0.0315 0.6419
N -3.1242 -1.2795 0.4473
C -2.4492 -1.9795 -0.4589
N -1.3938 -1.5761 -1.1652
C 1.8797 0.6351 0.1940
N 2.1429 -0.6169 0.4187
N 2.6832 -0.8096 1.6569
C 2.8016 0.3118 2.3108
S 2.2505 1.7060 1.4789
H 0.5223 -0.7413 -2.2362
H -1.2972 1.5342 0.1163
H -3.2268 0.5590 1.3704
H -2.7848 -2.9903 -0.6447
H 3.2106 0.3596 3.3071

Rotational constants (GHz): 0.792, 0.390, 0.331